**Computed conformers of CC(=O)Nc1cccc(/C=C/[N+](=O)[O-])c1 (gas phase, atoms numbered as in the SMILES, hydrogens last, ±0.4 kJ/mol)**

| conformer | shape | energy above the lowest (kJ/mol) |
| --- | --- | --- |
| 1 | C1-C2-N4-C5 -176°; C2-N4-C5-C6 177°; C8-C9-C10-C11 -178°; C10-C11-N12-O13 180° | 0.0 |
| 2 | C1-C2-N4-C5 177°; C2-N4-C5-C6 1°; C8-C9-C10-C11 2°; C10-C11-N12-O13 179° | 2.2 |
| 3 | C1-C2-N4-C5 -177°; C2-N4-C5-C6 178°; C8-C9-C10-C11 -3°; C10-C11-N12-O13 0° | 2.2 |
| 4 | C1-C2-N4-C5 -176°; C2-N4-C5-C6 -6°; C8-C9-C10-C11 178°; C10-C11-N12-O13 0° | 3.0 |
| 5 | C1-C2-N4-C5 0°; C2-N4-C5-C6 136°; C8-C9-C10-C11 6°; C10-C11-N12-O13 -179° | 15.5 |